**Proton affinities (calculated, isolated molecules, 298.15 K, ±2 kJ/mol)**

C=C(O)CN:

ion formed: atom, proton affinity (kJ/mol)
- C=C(O)C[NH3+]: N, 910

N#CC(O)C(=O)OCBr:

- [NH+]#CC(O)C(=O)OCBr: N, 764
- N#CC(O)C(=[OH+])OCBr: O, 759
- N#CC(O)C(=O)[OH+]CBr: O, 682

oxiranylcyclopentane, C1CCC(C2CO2)C1:

- C1CCC(C2C[OH+]2)C1: O, 820

OB(O)c1ncco1:

- OB(O)c1[nH+]cco1: N, 931
- OB([OH2+])c1ncco1: O, 792

CSc1cccc(NC(=O)CC(C)C)c1:

- CSc1cccc(NC(=[OH+])CC(C)C)c1: O, 902
- C[SH+]c1cccc(NC(=O)CC(C)C)c1: S, 861

COC(=O)c1ccc2c(c1)SC(Br)C2:

- COC(=[OH+])c1ccc2c(c1)SC(Br)C2: O, 849
- COC(=O)c1ccc2c(c1)[SH+]C(Br)C2: S, 807